Conformers, calculated (isolated molecules, atoms numbered as in the SMILES, hydrogens last, ±0.4 kJ/mol)

C#CCC[P@@H]N

conformer: shape, relative energy (kJ/mol)
- 1: C2-C3-C4-P5 -56°; C3-C4-P5-N6 -37°; C4-P5-N6-H13 74°, 0.0
- 2: C2-C3-C4-P5 -180°; C3-C4-P5-N6 -50°; C4-P5-N6-H13 73°, 2.6
- 3: C2-C3-C4-P5 63°; C3-C4-P5-N6 -74°; C4-P5-N6-H13 62°, 4.2
- 4: C2-C3-C4-P5 67°; C3-C4-P5-N6 74°; C4-P5-N6-H13 68°, 5.2
- 5: C2-C3-C4-P5 -70°; C3-C4-P5-N6 83°; C4-P5-N6-H13 33°, 5.6

C#CCC[P@@H]OC(C)=O

- 1: C2-C3-C4-P5 -64°; C3-C4-P5-O6 -38°; C4-P5-O6-C7 -76°; P5-O6-C7-C8 -171°, 0.0
- 2: C2-C3-C4-P5 -179°; C3-C4-P5-O6 -41°; C4-P5-O6-C7 -78°; P5-O6-C7-C8 -173°, 1.4
- 3: C2-C3-C4-P5 -65°; C3-C4-P5-O6 -52°; C4-P5-O6-C7 168°; P5-O6-C7-C8 173°, 2.5
- 4: C2-C3-C4-P5 178°; C3-C4-P5-O6 71°; C4-P5-O6-C7 65°; P5-O6-C7-C8 -179°, 4.2
- 5: C2-C3-C4-P5 -177°; C3-C4-P5-O6 -52°; C4-P5-O6-C7 85°; P5-O6-C7-C8 179°, 5.7

C#CCC[P@@H]S(C)(=O)=O

- 1: C2-C3-C4-P5 -64°; C3-C4-P5-S6 -64°; C4-P5-S6-C7 -163°, 0.0
- 2: C2-C3-C4-P5 63°; C3-C4-P5-S6 90°; C4-P5-S6-C7 -180°, 2.0
- 3: C2-C3-C4-P5 -174°; C3-C4-P5-S6 -59°; C4-P5-S6-C7 -161°, 2.4
- 4: C2-C3-C4-P5 60°; C3-C4-P5-S6 180°; C4-P5-S6-C7 -180°, 3.3
- 5: C2-C3-C4-P5 172°; C3-C4-P5-S6 79°; C4-P5-S6-C7 -104°, 4.4